# Geometry, calculated (gas phase, Å, at the energy minimum)

21
C8H7NO5
C -1.7393 0.3055 2.0732
N 0.7502 1.2637 -3.5189
H 2.3596 1.4360 -2.2138
C -0.0337 -0.1735 0.4594
H 1.3081 2.8943 -2.3432
O -0.4823 -3.0343 2.7089
C -0.9797 0.7053 0.9783
O 1.3500 1.5879 -4.5293
H -2.1443 -1.2669 3.4918
H -1.1204 1.6766 0.5321
H -2.4799 0.9748 2.4860
C 1.3443 1.8168 -2.2422
C -1.5598 -0.9466 2.6419
H 0.8913 -2.1004 0.5874
O -0.2428 0.5713 -3.4521
C -0.6116 -1.8193 2.1108
H 0.1862 -3.5447 2.2468
O 1.6407 -0.5379 -1.2016
O 0.5922 1.4523 -1.1388
C 0.1523 -1.4379 1.0189
C 0.8193 0.1770 -0.6954
SMILES: O=C(OC[N+](=O)[O-])c1cccc(O)c1

23
C8H14O
H 2.1728 0.2617 2.6106
H -0.4529 0.5219 2.7467
C 1.2645 -0.5769 -1.5745
H -0.4135 -1.5847 0.5500
O -2.8787 0.4801 -0.7848
H -1.8098 -0.7368 1.1997
H 1.0951 -1.5602 -1.1361
H 2.8124 0.8618 0.3860
H 0.9773 1.4864 -1.1331
H -1.4791 -0.7690 -1.6720
C -1.5636 0.2480 -1.2767
C 1.7905 0.5536 0.5785
H 0.1297 -1.1199 2.8555
C 1.4365 0.2052 1.8175
H 2.3261 -0.5013 -1.8093
C -0.5980 0.4473 -0.1270
C -0.7566 -0.6244 0.9460
C 0.8588 0.5355 -0.6024
H -0.8514 1.4112 0.3275
H -1.3283 0.9488 -2.0853
H -3.5024 0.2919 -1.4867
C 0.0584 -0.2640 2.1817
H 0.7120 -0.5161 -2.5119
SMILES: C[C@@H]1C=CCC[C@@H]1CO

23
C8H14O
C 0.9604 1.7847 1.1400
H 0.0835 -1.8814 -0.6708
C -0.5340 -0.1479 0.4425
H 0.2013 -2.4803 1.5122
H -1.6646 -1.7484 -0.4750
H 0.1740 2.5076 0.9163
H -0.7903 -1.2464 -2.8253
H 0.9074 1.5331 2.1979
O 0.3092 -1.7444 2.1170
H -1.3196 0.6139 0.3533
C -0.8283 -0.5008 -2.0288
C 1.0372 0.9189 -1.1842
H 1.8507 1.6079 -1.3846
H -1.6866 -1.2212 1.9016
H 0.5025 0.8357 -3.2039
H 1.5985 -0.1642 0.5544
H -1.7888 0.0122 -2.1392
C 0.2929 0.4815 -2.2020
H -0.6019 -0.0240 2.6009
C -0.7535 -1.1758 -0.6655
C 0.8190 0.5459 0.2582
H 1.9203 2.2704 0.9646
C -0.6891 -0.7770 1.8205
SMILES: C[C@@H]1C=CCC[C@H]1CO

21
C9H12
H 0.8798 -4.2123 -2.2691
H -2.7060 2.1036 0.4599
C 0.4408 -0.5652 0.1764
H -1.0889 3.7363 1.1042
H 0.5526 3.3015 0.6038
H 2.2755 -3.0125 -2.1056
H 1.2426 0.9385 1.6268
C 0.7692 -0.8879 -1.2290
C -0.2789 3.0263 1.2554
C 1.2170 -3.2184 -2.0142
C -0.0372 -0.8768 1.3365
C 0.3661 -2.2815 -1.6026
C -1.9659 1.3277 0.5935
C 0.3303 0.5740 1.1592
H -0.6885 -2.5149 -1.5094
H -0.4960 -1.5815 2.0042
H 1.8398 -0.7456 -1.3914
C -0.7208 1.6203 0.9813
H 0.2570 -0.1589 -1.8636
H 0.0794 3.1207 2.2820
H -2.2679 0.3066 0.4017
SMILES: C=CCC1=C[C@@H]1C(=C)C

34
C14H20
H 0.3892 3.6172 0.6900
H -4.6109 0.1241 -1.5375
H 0.7456 1.7959 3.1748
H -0.0827 -3.2447 0.0243
C -2.9985 -1.2166 -2.0079
C -3.6998 -0.3390 -1.1860
C 2.5101 0.3417 -1.3592
H 0.0660 -2.0162 1.2595
C 1.3583 -0.0918 -0.4598
H 0.4422 0.3882 -0.8186
C 1.6638 1.8483 1.1604
H 2.6305 1.4240 -1.3673
H -1.6877 -0.4575 1.5376
H 1.0864 -1.8738 -1.6154
H 2.0770 -2.1003 -0.1876
C 1.1574 2.4643 2.4323
C -3.2236 -0.0683 0.0907
C -1.3364 -1.5459 -0.2750
H 2.4926 -0.1178 1.3685
H 0.7596 -0.0057 1.6089
H 3.4491 -0.1005 -1.0184
C -1.8285 -1.8123 -1.5543
C 0.3878 2.6410 1.1497
C 1.1738 -1.6057 -0.5589
H 1.6780 3.3212 2.8317
H -0.5327 2.0856 1.0358
H 2.5249 2.3318 0.7197
C -0.0440 -2.1654 0.1851
C -2.0508 -0.6692 0.5396
C 1.5812 0.3545 0.9849
H -3.7639 0.6084 0.7380
H 2.3414 0.0181 -2.3866
H -1.2891 -2.4957 -2.1984
H -3.3663 -1.4380 -3.0002
SMILES: C[C@@H](CCc1ccccc1)CC1CC1

19
C6H9ClOS2
C -0.3324 3.3753 0.3672
C 1.5341 -1.0603 1.2969
O 2.3391 -1.1209 -1.2114
C -0.6513 2.3430 -0.4107
H 2.5417 -1.0526 1.7043
H -1.9896 -3.2095 -0.2103
C -0.1488 -0.2971 -0.7401
S 1.6393 -0.2058 -0.2781
H -2.4227 -1.5045 0.3532
H 1.2025 -2.0812 1.1247
H 0.0434 -2.3900 -1.2604
Cl -0.0295 4.9411 -0.2772
H 0.8547 -0.5269 1.9584
H -0.7061 2.4453 -1.4872
C -0.6232 -1.7111 -0.7407
S -1.1278 0.8098 0.2916
H -0.2556 3.3108 1.4415
H -0.1327 0.0957 -1.7602
C -1.7348 -2.1611 -0.1614
SMILES: C=C[C@@H](S/C=C/Cl)[S@@](C)=O